**Calculated conformers (isolated molecules, atoms numbered as in the SMILES, hydrogens last, machine-learned potential, ±0.1 kcal/mol)**

C=C(/C=C\c1ccc(C)cc1)CF

conformer	shape	energy above the lowest (kcal/mol)
1	C1-C2-C3-C4 171°; C3-C4-C5-C6 124°; C1-C2-C12-F13 13°	0.00
2	C1-C2-C3-C4 -180°; C3-C4-C5-C6 -90°; C1-C2-C12-F13 0°	0.05
3	C1-C2-C3-C4 -50°; C3-C4-C5-C6 -44°; C1-C2-C12-F13 118°	0.62
4	C1-C2-C3-C4 -42°; C3-C4-C5-C6 -44°; C1-C2-C12-F13 -121°	1.08
5	C1-C2-C3-C4 -167°; C3-C4-C5-C6 -91°; C1-C2-C12-F13 -110°	1.32

C=C(/C=C\c1ccc(C)cc1)N(C)C

conformer	shape	energy above the lowest (kcal/mol)
1	C1-C2-C3-C4 144°; C3-C4-C5-C6 146°; C1-C2-N12-C13 135°	0.00
2	C1-C2-C3-C4 -50°; C3-C4-C5-C6 -37°; C1-C2-N12-C13 2°	0.49
3	C1-C2-C3-C4 -51°; C3-C4-C5-C6 -39°; C1-C2-N12-C13 2°	0.49
4	C1-C2-C3-C4 -78°; C3-C4-C5-C6 -29°; C1-C2-N12-C13 -145°	1.00

C=C(/C=C/c1ccc(C)cc1)[S@](C)=O

conformer	shape	energy above the lowest (kcal/mol)
1	C1-C2-C3-C4 169°; C3-C4-C5-C6 -9°; C1-C2-S12-C13 108°	0.00
2	C1-C2-C3-C4 170°; C3-C4-C5-C6 -177°; C1-C2-S12-C13 107°	0.07
3	C1-C2-C3-C4 -171°; C3-C4-C5-C6 -170°; C1-C2-S12-C13 -109°	1.66
4	C1-C2-C3-C4 32°; C3-C4-C5-C6 -176°; C1-C2-S12-C13 -111°	2.12

C=C(/C=C\c1ccc(C)cc1)[S@](C)=O

conformer	shape	energy above the lowest (kcal/mol)
1	C1-C2-C3-C4 -45°; C3-C4-C5-C6 -39°; C1-C2-S12-C13 115°	0.00
2	C1-C2-C3-C4 154°; C3-C4-C5-C6 -48°; C1-C2-S12-C13 115°	0.02
3	C1-C2-C3-C4 -91°; C3-C4-C5-C6 -149°; C1-C2-S12-C13 114°	0.29
4	C1-C2-C3-C4 72°; C3-C4-C5-C6 -148°; C1-C2-S12-C13 119°	0.81
5	C1-C2-C3-C4 40°; C3-C4-C5-C6 47°; C1-C2-S12-C13 -115°	1.18

C=C(/C=C\c1ccc(C)cc1)SC

conformer	shape	energy above the lowest (kcal/mol)
1	C1-C2-C3-C4 57°; C3-C4-C5-C6 -150°; C1-C2-S12-C13 -138°	0.00
2	C1-C2-C3-C4 55°; C3-C4-C5-C6 34°; C1-C2-S12-C13 -138°	0.02
3	C1-C2-C3-C4 -59°; C3-C4-C5-C6 152°; C1-C2-S12-C13 140°	0.05
4	C1-C2-C3-C4 70°; C3-C4-C5-C6 30°; C1-C2-S12-C13 162°	0.98

C=C(/C=C/c1ccc(C)cc1)c1ccc(N)cc1

conformer	shape	energy above the lowest (kcal/mol)
1	C1-C2-C3-C4 170°; C3-C4-C5-C6 -7°; C1-C2-C12-C13 -52°; C14-C15-N16-H32 157°	0.00
2	C1-C2-C3-C4 169°; C3-C4-C5-C6 -177°; C1-C2-C12-C13 -51°; C14-C15-N16-H32 -156°	0.07
3	C1-C2-C3-C4 -170°; C3-C4-C5-C6 173°; C1-C2-C12-C13 -126°; C14-C15-N16-H32 -27°	0.07
4	C1-C2-C3-C4 171°; C3-C4-C5-C6 7°; C1-C2-C12-C13 127°; C14-C15-N16-H32 -156°	0.08
5	C1-C2-C3-C4 -171°; C3-C4-C5-C6 -8°; C1-C2-C12-C13 -127°; C14-C15-N16-H32 -27°	0.11